Geometry and vibrations (calculated, gas phase, Å, at the energy minimum)

C=C(/C=C/CC(=O)O)OC(F)(F)F, C7H7F3O3:

Vibrational wavenumbers, cm⁻¹: 25, 26, 41, 68, 111, 130, 172, 212, 259, 298, 380, 423, 433, 496, 522, 564, 588, 595, 619, 655, 661, 724, 733, 828, 854, 863, 893, 942, 987, 998, 1021, 1117, 1157, 1213, 1218, 1256, 1289, 1303, 1324, 1332, 1353, 1416, 1455, 1462, 1668, 1726, 1824, 3038, 3104, 3175, 3192, 3204, 3292, 3771
Zero-point energy: 3.782 eV
Entropy at 298.15 K (vibrations below 60 cm^-1 counted as 60): 475.9 J/(mol K)
Rotational constants (GHz): 1.755, 0.304, 0.278

20
C=C(/C=C/CC(=O)O)OC(F)(F)F C7H7F3O3
C 0.317 -0.967 -2.664
C 0.476 -0.362 -1.485
C -0.173 -0.808 -0.261
C -0.075 -0.196 0.922
C -0.751 -0.704 2.152
C -1.575 0.356 2.836
O -1.582 1.527 2.569
O -2.315 -0.173 3.833
O 1.265 0.757 -1.253
C 1.923 1.353 -2.266
F 2.580 2.378 -1.757
F 2.804 0.543 -2.854
F 1.106 1.807 -3.214
H 0.790 -0.643 -3.574
H -0.327 -1.831 -2.699
H -0.772 -1.704 -0.367
H 0.508 0.710 1.017
H -1.390 -1.561 1.940
H -0.016 -1.042 2.888
H -2.792 0.563 4.236

C=C(/C=C/CC(C)=O)CO, C8H12O2:

Vibrational wavenumbers, cm⁻¹: 34, 36, 60, 115, 136, 160, 178, 243, 295, 300, 366, 412, 440, 483, 545, 568, 652, 717, 790, 831, 882, 893, 928, 977, 990, 997, 1016, 1051, 1069, 1111, 1182, 1208, 1256, 1287, 1328, 1343, 1360, 1364, 1396, 1423, 1457, 1468, 1476, 1488, 1517, 1658, 1704, 1775, 3026, 3035, 3042, 3096, 3111, 3119, 3142, 3146, 3163, 3175, 3237, 3838
Zero-point energy: 5.027 eV
Entropy at 298.15 K (vibrations below 60 cm^-1 counted as 60): 448.0 J/(mol K)
Rotational constants (GHz): 2.328, 0.636, 0.549

22
C=C(/C=C/CC(C)=O)CO C8H12O2
C 0.973 1.655 -2.651
C 0.990 1.093 -1.433
C -0.234 0.998 -0.639
C -0.317 0.450 0.580
C -1.600 0.360 1.348
C -2.142 -1.061 1.410
C -1.193 -2.136 1.873
O -3.285 -1.304 1.097
C 2.277 0.554 -0.871
O 2.240 -0.852 -0.650
H 1.873 1.734 -3.244
H 0.059 2.052 -3.072
H -1.129 1.411 -1.092
H 0.565 0.006 1.026
H -1.436 0.687 2.380
H -2.371 0.987 0.907
H -0.400 -2.264 1.135
H -0.715 -1.845 2.809
H -1.731 -3.070 2.000
H 3.099 0.819 -1.538
H 2.480 0.994 0.105
H 1.997 -1.268 -1.480

C=C(/C=C/CC(C)=O)SC, C8H12OS:

Vibrational wavenumbers, cm⁻¹: 25, 47, 56, 96, 102, 155, 166, 182, 207, 276, 299, 384, 398, 469, 536, 552, 630, 655, 705, 727, 808, 837, 883, 919, 961, 978, 986, 994, 1004, 1040, 1121, 1186, 1208, 1262, 1299, 1329, 1358, 1361, 1398, 1428, 1453, 1475, 1475, 1486, 1500, 1629, 1708, 1773, 3019, 3045, 3050, 3068, 3115, 3134, 3142, 3146, 3151, 3166, 3177, 3247
Zero-point energy: 4.897 eV
Entropy at 298.15 K (vibrations below 60 cm^-1 counted as 60): 466.1 J/(mol K)
Rotational constants (GHz): 2.209, 0.536, 0.460

22
C=C(/C=C/CC(C)=O)SC C8H12OS
C 0.857 -3.481 -0.636
C 1.047 -2.168 -0.441
C -0.031 -1.204 -0.673
C 0.125 0.121 -0.747
C -0.999 1.079 -0.942
C -1.135 2.060 0.211
C -2.263 3.054 0.105
O -0.378 2.043 1.156
S 2.652 -1.593 0.039
C 2.270 -0.835 1.637
H -0.095 -3.846 -1.001
H 1.643 -4.196 -0.451
H -1.023 -1.633 -0.784
H 1.116 0.542 -0.637
H -1.952 0.557 -1.064
H -0.861 1.672 -1.852
H -2.160 3.639 -0.809
H -2.259 3.712 0.968
H -3.215 2.527 0.045
H 1.546 -0.031 1.537
H 1.905 -1.589 2.329
H 3.209 -0.430 2.008

C=C(/C=C\CC(C)=O)SC, C8H12OS:

Vibrational wavenumbers, cm⁻¹: 36, 57, 70, 121, 124, 130, 170, 193, 218, 295, 354, 383, 398, 459, 514, 612, 626, 658, 710, 732, 763, 841, 882, 914, 926, 968, 987, 989, 997, 1030, 1080, 1185, 1196, 1236, 1281, 1344, 1359, 1393, 1398, 1440, 1465, 1473, 1476, 1486, 1491, 1632, 1697, 1774, 3030, 3043, 3052, 3096, 3116, 3145, 3148, 3157, 3158, 3162, 3185, 3243
Zero-point energy: 4.904 eV
Entropy at 298.15 K (vibrations below 60 cm^-1 counted as 60): 457.7 J/(mol K)
Rotational constants (GHz): 1.625, 0.850, 0.730

22
C=C(/C=C\CC(C)=O)SC C8H12OS
C -0.809 -2.758 1.311
C -0.300 -1.797 0.531
C 1.091 -1.312 0.687
C 1.456 -0.042 0.890
C 0.509 1.106 1.039
C 0.305 1.897 -0.243
C -0.859 2.851 -0.241
O 1.039 1.774 -1.198
S -1.336 -1.052 -0.697
C -0.247 -1.078 -2.135
H -1.811 -3.131 1.158
H -0.226 -3.166 2.126
H 1.864 -2.069 0.629
H 2.512 0.180 0.957
H -0.466 0.776 1.396
H 0.890 1.813 1.782
H -0.827 3.480 -1.125
H -0.851 3.463 0.661
H -1.781 2.269 -0.234
H 0.674 -0.541 -1.927
H -0.045 -2.101 -2.440
H -0.784 -0.562 -2.928

C=C(/C=C\CC(C)=O)c1ccc(Cl)cc1, C13H13ClO:

Vibrational wavenumbers, cm⁻¹: 30, 39, 64, 70, 86, 124, 127, 174, 188, 260, 278, 307, 353, 385, 410, 420, 435, 462, 516, 557, 597, 626, 648, 662, 709, 749, 764, 790, 846, 848, 857, 880, 913, 927, 969, 971, 990, 994, 1032, 1034, 1080, 1116, 1122, 1139, 1188, 1198, 1218, 1278, 1295, 1324, 1345, 1352, 1395, 1419, 1424, 1452, 1468, 1475, 1485, 1530, 1607, 1639, 1646, 1696, 1774, 3022, 3039, 3100, 3111, 3148, 3154, 3162, 3180, 3188, 3195, 3211, 3212, 3241
Zero-point energy: 6.058 eV
Entropy at 298.15 K (vibrations below 60 cm^-1 counted as 60): 512.9 J/(mol K)
Rotational constants (GHz): 0.714, 0.416, 0.295

28
C=C(/C=C\CC(C)=O)c1ccc(Cl)cc1 C13H13ClO
C -3.129 -0.492 -1.254
C -1.867 -0.673 -0.834
C -1.407 -2.020 -0.449
C -0.493 -2.341 0.477
C 0.229 -1.405 1.393
C 1.710 -1.258 1.083
C 2.424 -0.164 1.833
O 2.276 -1.972 0.286
C -0.912 0.462 -0.827
C 0.380 0.299 -1.335
C 1.280 1.356 -1.354
C 0.888 2.589 -0.847
Cl 2.017 3.902 -0.833
C -0.389 2.779 -0.337
C -1.282 1.714 -0.332
H -3.478 0.475 -1.586
H -3.827 -1.317 -1.282
H -1.889 -2.836 -0.974
H -0.262 -3.391 0.604
H -0.220 -0.413 1.414
H 0.170 -1.784 2.419
H 3.492 -0.224 1.652
H 2.048 0.801 1.489
H 2.217 -0.233 2.901
H 0.689 -0.668 -1.708
H 2.277 1.226 -1.747
H -0.671 3.743 0.062
H -2.271 1.849 0.085

C=C(/C=C/CC)C(N)=O, C7H11NO:

Vibrational wavenumbers, cm⁻¹: 46, 63, 95, 154, 169, 228, 277, 300, 317, 365, 415, 453, 538, 593, 656, 709, 757, 798, 807, 865, 925, 927, 979, 996, 1054, 1098, 1101, 1154, 1257, 1277, 1315, 1341, 1362, 1412, 1415, 1450, 1490, 1506, 1514, 1619, 1639, 1698, 1758, 3027, 3040, 3073, 3118, 3122, 3135, 3150, 3175, 3244, 3602, 3742
Zero-point energy: 4.607 eV
Entropy at 298.15 K (vibrations below 60 cm^-1 counted as 60): 417.7 J/(mol K)
Rotational constants (GHz): 3.097, 0.833, 0.708

20
C=C(/C=C/CC)C(N)=O C7H11NO
C 0.813 2.490 -1.030
C 0.290 1.521 -0.261
C 0.184 0.146 -0.743
C -0.317 -0.897 -0.070
C -0.397 -2.281 -0.627
C 0.416 -3.273 0.203
C -0.159 1.851 1.135
N -0.839 3.026 1.253
O 0.090 1.147 2.095
H 1.175 2.267 -2.024
H 0.921 3.503 -0.670
H 0.544 -0.008 -1.756
H -0.652 -0.757 0.951
H -1.442 -2.602 -0.641
H -0.049 -2.282 -1.662
H 0.074 -3.282 1.237
H 1.470 -3.000 0.204
H 0.323 -4.283 -0.194
H -1.225 3.471 0.443
H -1.220 3.243 2.156